# Geometry (calculated, isolated molecules, Å, at the energy minimum)

39
C11H19N4O4P
O 1.7400 -1.3896 3.6996
C -1.9734 0.9456 -3.3634
N 2.9210 2.1822 1.3058
H -3.3418 1.6708 -1.3608
O 3.6594 0.1634 1.7080
N 2.0255 -2.0756 2.4681
N 3.9712 1.5722 1.6203
H 1.0919 3.2180 -0.1916
H 0.0049 1.1804 -4.2466
H 0.2175 -3.1656 2.7449
C 0.1035 -0.7942 1.3892
H -2.1080 2.7329 -0.6706
H -2.4394 -1.8807 0.0697
H 1.3678 -3.8080 1.5434
C -2.2956 1.7350 -1.0613
H -0.5000 -1.6700 1.1565
C 1.5896 -1.1978 1.3829
H -3.5184 -0.9327 -0.9547
N -1.4858 1.5218 -2.2364
H 0.1377 0.0393 -0.6081
H 2.6165 -1.2490 4.0676
P -2.0792 0.5194 0.3236
O 0.4849 2.4951 -0.3744
H -0.9457 -0.2055 -4.8228
H -1.8434 -1.1721 -1.4511
H -0.1598 -0.4737 2.3995
H -0.0420 2.1174 1.5891
H 1.7121 -3.9588 3.2729
C -2.4957 -1.0174 -0.5906
C -0.9932 0.8339 -4.5061
O -3.1224 0.5432 -3.4561
C 0.4855 1.6302 0.7608
C 1.2738 -3.3196 2.5124
H -1.3694 1.4181 -5.3431
C 1.8787 1.2984 1.1604
H -0.5327 1.8375 -2.1965
H 1.8230 -1.7383 0.4605
C -0.2267 0.3265 0.3856
C 2.3680 0.0673 1.4133

Structure: CC(=O)NC[P@@](C)[C@@H]1C[C@H](N(C)O)c2onnc2[C@H]1O